# Reaction enthalpies from bond strengths, calculated (gas phase, 298.15 K, bond dissociation enthalpies in kcal/mol, ±0.5 kcal/mol)

CCCCC(C)C(F)(F)F + CCl -> CCC + CC(CCCl)C(F)(F)F
Broken: C-C in CCCCC(C)C(F)(F)F 88.3, C-Cl in CCl 83.6
Formed: C-C in CCC 89.0, C-Cl in CC(CCCl)C(F)(F)F 84.6
ΔH = 171.9 - 173.6 = -1.7 kcal/mol

N#Cc1ccc([N+](=O)[O-])nn1 + Cl -> O=[N+]([O-])c1ccc(Cl)nn1 + C#N
Broken: C-C in N#Cc1ccc([N+](=O)[O-])nn1 124.8, Cl-H in Cl 103.0
Formed: C-Cl in O=[N+]([O-])c1ccc(Cl)nn1 93.3, C-H in C#N 126.3
ΔH = 227.8 - 219.6 = 8.2 kcal/mol